Isomers (calculated, gas phase, 298.15 K):

C9H16ClNO2S (±1 kJ/mol)

isomer: relative enthalpy (kJ/mol)
C[C@H](C[N+](=O)[O-])[C@H]1CCCS[C@@H](Cl)C1: 0.0
C[C@H](C[N+](=O)[O-])[C@@H]1CCCS[C@@H](Cl)C1: 1.1
C[C@H](C[N+](=O)[O-])[C@@H]1CCCS[C@H](Cl)C1: 6.0
C[C@H](C[N+](=O)[O-])[C@H]1CCCS[C@H](Cl)C1: 7.2

C12H12F3NO (±3 kJ/mol)

CC(=O)N[C@H]1C[C@@H]1c1ccc(C(F)(F)F)cc1: 0.0
C=C[C@H](OC(C)=N)c1ccc(C(F)(F)F)cc1: 45.0
CC(=O)C[C@H]1CN1c1ccc(C(F)(F)F)cc1: 73.6
C=C(N)CO/C=C\c1ccc(C(F)(F)F)cc1: 91.4
CN(C)CC(=C=O)c1ccc(C(F)(F)F)cc1: 95.1
Nc1ccc(/C=C(\OC(F)(F)F)C2CC2)cc1: 95.1
Nc1ccc(/C(=C\OC(F)(F)F)C2CC2)cc1: 101.4
C=C[C@H](OC/C=C/C(F)(F)F)c1ccncc1: 152.9